## Bond dissociation enthalpy by substituent (computed, gas phase, 298.15 K, machine-learned potential, ±0.6 kcal/mol)

substituent: molecule, product, bond dissociation enthalpy (kcal/mol)
hydroxy: C=CCC(O)CN, C=CC[C](O)CN + [H], 92.9
acetamido: C=CCC(CN)NC(C)=O, C=CC[C](CN)NC(C)=O + [H], 93.5
methoxy: C=CCC(CN)OC, C=CC[C](CN)OC + [H], 95.8
methyl: C=CCC(C)CN, C=CC[C](C)CN + [H], 97.5
H: C=CCCCN, C=CC[CH]CN + [H], 99.3

4-fluorophenyl: N#CCNC(=O)Nc1ccc(F)cc1, N#CC[N]C(=O)Nc1ccc(F)cc1 + [H], 100.6
methyl: CNC(=O)NCC#N, CNC(=O)[N]CC#N + [H], 101.9
H: N#CCNC(N)=O, N#CC[N]C(N)=O + [H], 103.7
cyanomethyl: N#CCNC(=O)NCC#N, N#CC[N]C(=O)NCC#N + [H], 104.0
methoxycarbonyl: COC(=O)NC(=O)NCC#N, COC(=O)NC(=O)[N]CC#N + [H], 112.4

H: COC(=O)c1cccnc1, COC(=O)c1cc[c]nc1 + [H], 107.6
bromo: COC(=O)c1cnccc1Br, COC(=O)c1cn[c]cc1Br + [H], 107.9
acetoxy: COC(=O)c1cnccc1OC(C)=O, COC(=O)c1cn[c]cc1OC(C)=O + [H], 107.9
hydroxy: COC(=O)c1cnccc1O, COC(=O)c1cn[c]cc1O + [H], 108.0
carboxy: COC(=O)c1cnccc1C(=O)O, COC(=O)c1cn[c]cc1C(=O)O + [H], 108.2